Wheel of single atoms of O and Si, Si22O5, calculated:

Start (Å):
Si (5.51, -0.08, 0.03); Si (4.94, 1.81, 0.03); Si (4.07, 3.39, -0.04); Si (2.77, 4.60, -0.01); Si (0.87, 5.17, -0.01); Si (-0.80, 5.26, 0.01); Si (-2.67, 4.80, -0.04); Si (-3.98, 3.52, -0.00); Si (-5.09, 1.81, 0.04); Si (-5.57, 0.03, -0.07); Si (-4.84, -1.81, -0.04); Si (-4.01, -3.28, 0.03); Si (-2.71, -4.74, -0.06); Si (-0.92, -5.18, 0.05); Si (0.93, -5.34, -0.06); Si (2.71, -4.71, 0.09); Si (4.06, -3.32, 0.02); Si (4.91, -1.77, 0.03); O (-3.64, 0.03, 0.02); O (-1.83, -0.01, 0.02); O (-0.04, 0.13, 0.07); O (1.85, -0.05, 0.10); O (3.50, 0.01, 0.03); Si (-0.00, -3.63, -0.01); Si (-0.05, -1.76, -0.03); Si (0.05, 1.76, -0.07); Si (-0.02, 3.56, 0.00)

Relaxed: Si22O5
Energy released: 77.7 eV, ±2%

Relaxed positions (Å):
Si 3.11 2.07 0.85
Si 3.69 3.35 2.64
Si 1.81 4.85 1.87
Si 1.34 2.79 2.84
Si 1.31 3.34 0.16
Si -0.56 2.34 -0.95
Si -2.93 2.76 -0.31
Si -1.84 1.34 1.11
Si -2.90 -0.76 1.79
Si -4.18 0.63 0.21
Si -3.34 -1.63 -0.74
Si -0.91 -2.27 1.55
Si -3.32 -3.06 0.99
Si -1.27 -4.47 0.98
Si 0.19 -3.68 -0.77
Si 2.20 -2.52 -0.26
Si 3.92 -2.35 -1.70
Si 3.22 -0.31 -1.00
O -4.43 -0.46 -1.06
O -2.20 -1.55 -1.89
O 0.04 -0.65 -2.76
O 2.22 0.62 -1.93
O 3.72 0.66 0.20
Si 0.61 -0.88 0.39
Si -0.60 -1.73 -1.70
Si 0.61 0.47 -1.69
Si 0.49 1.30 1.30